## Binding of pairs of molecules, calculated (isolated molecules, best geometry found, against the relaxed molecules far apart, from a machine-learned potential, ±0.4 kJ/mol)

| pair | interaction energy (kJ/mol) | closest contact |
| --- | --- | --- |
| CN(C)C (trimethylamine) with CP (methylphosphine) | -12 | N···H 2.99 Å |

20
CN(C)C and CP, interaction energy -12 kJ/mol
C 1.5789 0.3656 1.6341
N 0.9577 0.5528 0.3381
C 1.8796 0.2030 -0.7246
C 0.5030 1.9204 0.1827
H 2.4644 1.0069 1.7696
H 1.8887 -0.6725 1.7461
H 0.8638 0.5993 2.4216
H 2.1857 -0.8368 -0.6168
H 1.3845 0.3177 -1.6875
H 2.7831 0.8331 -0.7159
H 1.3329 2.6432 0.2296
H 0.0010 2.0295 -0.7774
H -0.2072 2.1626 0.9724
C -3.1052 -1.8817 -1.0055
P -1.5758 -0.8612 -0.7840
H -2.9523 -2.5669 -1.8378
H -3.3791 -2.4546 -0.1236
H -3.9316 -1.2239 -1.2694
H -1.9106 -0.2788 0.4560
H -0.7615 -1.8576 -0.2076